**Reaction thermochemistry (calculated, gas phase, 298.15 K, ±0.02 to 0.05 eV)**

reaction,type,reaction enthalpy (eV),ΔG (eV)
CN(C)C1CCCC(Cl)(CN)O1 + Cl (hydrogen chloride) ⇌ CN(C)C1CCCC(CN)O1 + ClCl (chlorine),reverse of the chlorination of a saturated carbon,1.592,1.553
CC1CCCC(N(C)C)O1 + CN (methylamine) ⇌ CN(C)C1CCCC(CN)O1 + C (methane),reverse of the exchange of groups with methane,-0.226,-0.138
OCB(O)O + O=NO ⇌ O=NOCB(O)O + O (water),reverse of the hydrolysis of the nitrite,-0.219,-0.153
O=NOC(Cl)B(O)O + Cl (hydrogen chloride) ⇌ O=NOCB(O)O + ClCl (chlorine),reverse of the chlorination of a saturated carbon,1.035,1.044
COc1ccc2ccc(C(C)O)nc2c1 ⇌ COc1ccc2ccc(C(C)=O)nc2c1 + [H][H] (hydrogen),reverse of the hydrogenation of the C=O bond,0.642,0.243
COc1ccc2ccc(C(C)(O)OC)nc2c1 ⇌ COc1ccc2ccc(C(C)=O)nc2c1 + CO (methanol),reverse of the addition of methanol to the carbonyl group,0.418,-0.176
CN=C(C=CCO)C(=O)O + O (water) ⇌ O=C(O)C(=O)C=CCO + CN (methylamine),reverse of the imine formation with methylamine,0.174,0.100
O=C(O)C(=O)CCCO ⇌ O=C(O)C(=O)C=CCO + [H][H] (hydrogen),reverse of the hydrogenation of the C=C bond,1.277,0.870
CC(C)(C)c1cc([N+](=O)[O-])cc2ccc([N+](=O)[O-])cc12 + O (water) ⇌ CC(C)(C)c1cccc2ccc([N+](=O)[O-])cc12 + O[N+](=O)[O-] (nitric acid),reverse of the nitration of the aromatic ring with nitric acid,1.296,1.230
CC(C)(C)c1cccc2ccc(N)cc12 + 2 O (water) ⇌ CC(C)(C)c1cccc2ccc([N+](=O)[O-])cc12 + 3 [H][H] (hydrogen),reverse of the reduction of the nitro group with hydrogen,4.696,4.558
CNC1(Cl)C(Cl)SSC1C=O + Cl (hydrogen chloride) ⇌ CNC1C(Cl)SSC1C=O + ClCl (chlorine),reverse of the chlorination of a saturated carbon,1.274,1.232
CNC1C(Cl)SSC1C(O)OC ⇌ CNC1C(Cl)SSC1C=O + CO (methanol),reverse of the addition of methanol to the carbonyl group,0.502,-0.063
OC(Cl)CC1CCSCN1 + Cl (hydrogen chloride) ⇌ OCCC1CCSCN1 + ClCl (chlorine),reverse of the chlorination of a saturated carbon,1.440,1.411
O=S1CCC(CCO)NC1 + O (water) ⇌ OCCC1CCSCN1 + OO (hydrogen peroxide),reverse of the oxidation of the sulfur atom with hydrogen peroxide,2.165,2.114
O=C(O)c1ccc([N+](=O)[O-])s1 + O (water) ⇌ O=C(O)c1cccs1 (2-carboxythiophene) + O[N+](=O)[O-] (nitric acid),reverse of the nitration of the aromatic ring with nitric acid,1.071,1.018
O=C(O)c1sccc1Cl + Cl (hydrogen chloride) ⇌ O=C(O)c1cccs1 (2-carboxythiophene) + ClCl (chlorine),reverse of the chlorination of the aromatic ring,1.088,1.067